**Calculated deprotonation enthalpies (gas phase, 298.15 K, from a machine-learned potential, ±0.02 eV)**

**NNC1(C(=O)c2nnsn2)CNCN(C(=O)OC2CCOCC2)C1**

ion formed: atom, deprotonation enthalpy (eV)
N[N-]C1(C(=O)c2nnsn2)CNCN(C(=O)OC2CCOCC2)C1: N, 15.432
[NH-]NC1(C(=O)c2nnsn2)CNCN(C(=O)OC2CCOCC2)C1: N, 15.655
NNC1(C(=O)c2nnsn2)C[N-]CN(C(=O)OC2CCOCC2)C1: N, 15.954

**NNC1(C=NO)CCC(S)C1**

NNC1(C=NO)CCC([S-])C1: S, 14.927
NNC1(C=N[O-])CCC(S)C1: O, 15.324
N[N-]C1(C=NO)CCC(S)C1: N, 16.325
[NH-]NC1(C=NO)CCC(S)C1: N, 16.615

**NNC1(F)CC(N)CS1**

[NH-]C1CSC(F)(NN)C1: N, 16.495
[NH-]NC1(F)CC(N)CS1: N, 16.623